**Proton affinities, calculated (isolated molecules, 298.15 K, machine-learned potential, ±0.5 kcal/mol)**

NC(Br)C(=O)NCS

ion formed: atom | proton affinity (kcal/mol)
NC(Br)C(=[OH+])NCS: O | 208.7
[NH3+]C(Br)C(=O)NCS: N | 207.6

C=CC1CCC1B(O)O

C=CC1CCC1B(O)[OH2+]: O | 185.8

OC(Cl)c1ccccc1

[OH2+]C(Cl)c1ccccc1: O | 182.5